**Enthalpies of isomers (calculated, isolated molecules, 298.15 K)**

C6H7FO2S (±0.5 kcal/mol)

isomer,relative enthalpy (kcal/mol)
C=C/C=C(\C(=O)F)[S@@](C)=O,30.0
OC(O)(CF)c1cccs1,0.0
C[S@@](=O)c1ccc(CF)o1,37.6

C8H15ClO (±0.5 kcal/mol)

isomer,relative enthalpy (kcal/mol)
CCO[C@H]1CC[C@@H](Cl)CC1,0.0
CC(C)(C)[C@@H]1C[C@@H](Cl)CO1,2.1

C13H17N5O5 (±1 kcal/mol)

isomer,relative enthalpy (kcal/mol)
CN[C@@]1(C(=O)O)Cc2c(/C=N/O)ncnc2[C@@H](C)N1C(=O)OC,0.0
CC(C)(C)/C(=N/O)c1nc2c(OCCNO)c(C=O)nnc2o1,93.3